## Geometry, computed (isolated molecules, Å, at the energy minimum)

20
C8H10N2
H -0.88 1.29 -1.74
H 3.21 -1.01 -2.33
C 0.12 -0.48 0.96
H -4.30 1.22 1.29
C 0.99 0.26 -1.57
H 1.98 -1.51 1.13
H 3.44 -1.94 -0.85
C 1.36 -0.89 0.50
H -0.23 -0.76 1.95
C -0.25 0.68 -1.11
N -2.50 0.44 1.75
C 3.17 -0.96 -1.25
N -3.71 1.00 2.09
C -2.02 0.78 0.61
H -4.19 0.38 2.73
H 3.94 -0.25 -0.92
H -2.58 1.43 -0.07
C -0.70 0.32 0.16
C 1.82 -0.53 -0.77
H 1.32 0.55 -2.56
SMILES: Cc1ccc(/C=N/N)cc1